Relaxed molecules: calculated positions (Å); atoms in the order of the SMILES, hydrogens last

CC(=O)N[C@@H]1C(=O)N[C@H]1OC(C)=O

Bonds of each atom but hydrogen, with their lengths:
C1: C2 1.507, H14 1.089, H15 1.087, H16 1.085
C2: C1 1.507, O3 1.218, N4 1.362
O3: C2 1.218
N4: C2 1.362, C5 1.431, H17 1.006
C5: N4 1.431, C6 1.541, C9 1.542, H18 1.090
C6: C5 1.541, O7 1.199, N8 1.367
O7: C6 1.199
N8: C6 1.367, C9 1.447, H19 1.006
C9: C5 1.542, N8 1.447, O10 1.416, H20 1.087
O10: C9 1.416, C11 1.351
C11: O10 1.351, C12 1.494, O13 1.206
C12: C11 1.494, H21 1.087, H22 1.085, H23 1.088
O13: C11 1.206

Angles: C1–C2–O3 123°, C1–C2–N4 116°, O3–C2–N4 121°, C2–N4–C5 120°, N4–C5–C6 112°, N4–C5–C9 117°, C6–C5–C9 85°, C5–C6–O7 135°, C5–C6–N8 91°, O7–C6–N8 134°, C6–N8–C9 95°, C5–C9–N8 88°, C5–C9–O10 112°, N8–C9–O10 114°, C9–O10–C11 114°, O10–C11–C12 111°, O10–C11–O13 122°, C12–C11–O13 126°

{"atoms": ["C", "C", "O", "N", "C", "C", "O", "N", "C", "O", "C", "C", "O", "H", "H", "H", "H", "H", "H", "H", "H", "H", "H"],
 "positions": [[3.317, -1.378, 1.509], [1.893, -0.983, 1.213], [1.221, -0.306, 1.97], [1.397, -1.389, 0.011], [0.034, -1.118, -0.331], [-0.248, -1.366, -1.826], [-0.092, -2.293, -2.57], [-0.655, -0.071, -1.991], [-0.341, 0.345, -0.641], [-1.462, 0.768, 0.113], [-1.976, 1.949, -0.294], [-3.129, 2.363, 0.561], [-1.54, 2.552, -1.243], [3.952, -0.504, 1.374], [3.676, -2.177, 0.865], [3.383, -1.684, 2.548], [1.908, -2.036, -0.565], [-0.679, -1.572, 0.357], [-0.881, 0.475, -2.805], [0.46, 1.075, -0.56], [-2.844, 2.328, 1.609], [-3.446, 3.362, 0.282], [-3.948, 1.661, 0.416]]}

Cc1ccc(-c2cccc([SiH3])c2)cc1

Bonds of each atom but hydrogen, with their lengths:
C1: C2 1.503, H15 1.091, H16 1.088, H17 1.088
C2: C1 1.503, C3 1.395, C14 1.393
C3: C2 1.395, C4 1.387, H18 1.084
C4: C3 1.387, C5 1.397, H19 1.082
C5: C4 1.397, C6 1.479, C13 1.396
C6: C5 1.479, C7 1.398, C12 1.397
C7: C6 1.398, C8 1.389, H20 1.081
C8: C7 1.389, C9 1.390, H21 1.081
C9: C8 1.390, C10 1.399, H22 1.083
C10: C9 1.399, Si11 1.863, C12 1.399
Si11: C10 1.863, H23 1.478, H24 1.477, H25 1.477
C12: C6 1.397, C10 1.399, H26 1.084
C13: C5 1.396, C14 1.389, H27 1.081
C14: C2 1.393, C13 1.389, H28 1.083

Angles: C1–C2–C3 121°, C1–C2–C14 121°, C3–C2–C14 118°, C2–C3–C4 121°, C3–C4–C5 121°, C4–C5–C6 121°, C4–C5–C13 118°, C6–C5–C13 121°, C5–C6–C7 121°, C5–C6–C12 121°, C7–C6–C12 118°, C6–C7–C8 121°, C7–C8–C9 120°, C8–C9–C10 121°, C9–C10–Si11 121°, C9–C10–C12 118°, Si11–C10–C12 121°, C6–C12–C10 122°, C5–C13–C14 121°, C2–C14–C13 121°

{"atoms": ["C", "C", "C", "C", "C", "C", "C", "C", "C", "C", "Si", "C", "C", "C", "H", "H", "H", "H", "H", "H", "H", "H", "H", "H", "H", "H", "H", "H"],
 "positions": [[-0.57, -3.156, 3.737], [-0.489, -2.158, 2.616], [-1.048, -0.887, 2.751], [-1.001, 0.031, 1.712], [-0.386, -0.29, 0.499], [-0.322, 0.697, -0.6], [-1.403, 1.541, -0.869], [-1.336, 2.471, -1.898], [-0.188, 2.572, -2.675], [0.913, 1.745, -2.43], [2.481, 1.909, -3.422], [0.824, 0.812, -1.391], [0.175, -1.561, 0.363], [0.123, -2.477, 1.406], [-1.548, -3.639, 3.754], [0.183, -3.933, 3.625], [-0.424, -2.673, 4.701], [-1.518, -0.609, 3.687], [-1.42, 1.019, 1.852], [-2.307, 1.449, -0.283], [-2.185, 3.108, -2.101], [-0.153, 3.297, -3.479], [2.157, 2.401, -4.777], [3.415, 2.863, -2.79], [3.149, 0.595, -3.513], [1.671, 0.171, -1.173], [0.641, -1.84, -0.572], [0.563, -3.458, 1.274]]}